**Bonds broken and formed, computed (gas phase, 298.15 K, bond dissociation enthalpies in kJ/mol, from a machine-learned potential, ±2 kJ/mol)**

CC(=O)c1cc(F)cc(C2CC2)c1 + hydrogen chloride (Cl) -> CC(=O)c1cc(C2CC2)cc(F)c1Cl + hydrogen ([H][H]): ΔH 90.4 kJ/mol
  broken: C-H in CC(=O)c1cc(F)cc(C2CC2)c1 480.5, Cl-H in hydrogen chloride (Cl) 431.1
  formed: C-Cl in CC(=O)c1cc(C2CC2)cc(F)c1Cl 385.8, H-H in hydrogen ([H][H]) 435.4